## Calculated enthalpies of homolysis (gas phase, 298.15 K, from a machine-learned potential, ±0.02 eV)

### Nc1nc(=O)[nH]cc1OC(F)(F)F

| bond | radicals formed | enthalpy of homolysis (eV) |
| --- | --- | --- |
| C-F | Nc1nc(=O)[nH]cc1O[C](F)F + [F] | 5.556 |
| C-H | Nc1nc(=O)[nH][c]c1OC(F)(F)F + [H] | 4.955 |
| C-O | Nc1[c]c[nH]c(=O)n1 + [O]C(F)(F)F | 4.781 |
| C-N | [NH2] + O=c1n[c]c(OC(F)(F)F)c[nH]1 | 4.733 |
| N-H | [NH]c1nc(=O)[nH]cc1OC(F)(F)F + [H] | 4.718 |
| N-H | NC1=NC(=O)[N]C=C1OC(F)(F)F + [H] | 4.335 |
| C-O | Nc1nc(=O)[nH]cc1[O] + F[C](F)F | 3.002 |

### Nc1nc(=O)[nH]cc1[N+](=O)[O-]

| bond | radicals formed | enthalpy of homolysis (eV) |
| --- | --- | --- |
| N-H | [NH]c1nc(=O)[nH]cc1[N+](=O)[O-] + [H] | 4.972 |
| C-H | Nc1nc(=O)[nH][c]c1[N+](=O)[O-] + [H] | 4.958 |
| C-N | [NH2] + O=c1n[c]c([N+](=O)[O-])c[nH]1 | 4.863 |
| N-H | NC1=NC(=O)[N]C=C1[N+](=O)[O-] + [H] | 4.665 |
| C-N | Nc1[c]c[nH]c(=O)n1 + O=[N+][O-] | 3.321 |

### C#CCNC(=O)NC#CC

| bond | radicals formed | enthalpy of homolysis (eV) |
| --- | --- | --- |
| C-H | [C]#CCNC(=O)NC#CC + [H] | 5.785 |
| C-N | C#CCNC([NH])=O + [C]#CC | 5.330 |
| C-C | [C]#C + [CH2]NC(=O)NC#CC | 5.044 |
| C-C | [C]#CNC(=O)NCC#C + [CH3] | 4.865 |
| N-H | C#CC[N]C(=O)NC#CC + [H] | 4.598 |
| C-N | C#CC[NH] + CC#CN[C]=O | 4.297 |
| N-H | C#CCNC(=O)[N]C#CC + [H] | 3.903 |
| C-H | C#CCNC(=O)NC#C[CH2] + [H] | 3.890 |
| C-H | C#C[CH]NC(=O)NC#CC + [H] | 3.559 |
| C-N | C#C[CH2] + CC#CNC([NH])=O | 3.522 |
| C-N | C#CCN[C]=O + CC#C[NH] | 3.394 |